Computed geometry of O=C(Cc1onnc1F)OCO, C5H5FN2O4 (isolated molecules, Å, at the energy minimum)

Rotational constants (GHz): 2.242, 0.461, 0.431

17
O=C(Cc1onnc1F)OCO C5H5FN2O4
H 1.983 1.619 -1.752
H 0.298 -1.814 0.152
C -2.396 -1.483 -0.535
C -0.133 -0.935 0.632
N -3.669 -1.054 -0.347
H 3.564 1.367 0.529
H 2.068 2.345 0.330
N -3.689 -0.229 0.607
F -2.096 -2.355 -1.471
C 2.606 1.447 0.032
C 0.589 0.283 0.096
C -1.585 -0.883 0.364
O 2.813 1.381 -1.327
O 0.100 1.104 -0.639
H 0.063 -1.022 1.700
O -2.366 -0.085 1.100
O 1.852 0.313 0.525